Enthalpies of isomers, computed (isolated molecules, 298.15 K)

C17H25NO2S2 (±0.3 kcal/mol)

isomer,ΔH relative to the lowest isomer listed (kcal/mol)
C#C[C@]12CCC[C@H]1[C@@H](O[C@@]1(OCC)C[C@H]3SCS[C@H]3CN1)C2,0.0
C#C[C@]12CCC[C@H]1[C@@H](O[C@]1(OCC)C[C@H]3SCS[C@@H]3CN1)C2,0.9
C#C[C@]12CCC[C@H]1[C@@H](O[C@@]1(OCC)C[C@@H]3SCS[C@H]3CN1)C2,4.4
C#C[C@]12CCC[C@@H]1[C@H](O[C@]1(OCC)C[C@H]3SCS[C@H]3CN1)C2,27.3

C10H7N3OS2 (±0.3 kcal/mol)

isomer,ΔH relative to the lowest isomer listed (kcal/mol)
Cc1csc(C#N)c1/N=C/c1csc(O)n1,0.0
Cc1csc(C#N)c1/N=C\c1csc(O)n1,2.8

C13H18N8OS (±0.3 kcal/mol)

isomer,ΔH relative to the lowest isomer listed (kcal/mol)
NNc1n[nH]c([C@H](O)[C@H]2CCNC[C@H](C#Cc3ncns3)C2)n1,0.0
NNc1n[nH]c([C@H](O)[C@@H]2CCNC[C@@H](C#Cc3ncns3)C2)n1,1.2
NNc1n[nH]c([C@H](O)[C@@H]2CCNC[C@H](C#Cc3ncns3)C2)n1,1.5
NNc1n[nH]c([C@H](O)[C@H]2CCNC[C@@H](C#Cc3ncns3)C2)n1,1.7

C3H2BrN3O (±0.18 kcal/mol)

isomer,ΔH relative to the lowest isomer listed (kcal/mol)
[N-]=[N+]=NC(=O)/C=C/Br,0.0
[N-]=[N+]=NC(=O)/C=C\Br,2.8

C8H14O3 (±0.2 kcal/mol)

isomer,ΔH relative to the lowest isomer listed (kcal/mol)
C=CO[C@H](/C=C/OC)COC,0.0
C=CO[C@H](/C=C\OC)COC,1.3

C7H7F3O (±0.2 kcal/mol)

isomer,ΔH relative to the lowest isomer listed (kcal/mol)
C=C(/C=C/[C@H]1CO1)C(F)(F)F,0.0
C=C(/C=C\[C@H]1CO1)C(F)(F)F,2.5

C4H5N3O (±0.4 kcal/mol)

isomer,ΔH relative to the lowest isomer listed (kcal/mol)
N#CCC(=N)C(N)=O,0.0
CC(=O)n1cnnc1,13.6
ONc1ccncn1,37.7
C/C=C/C(=O)N=[N+]=[N-],44.3
ONc1cnccn1,44.9
O/N=C/c1cc[nH]n1,49.7
ONc1cccnn1,62.4
C=C(C)c1nnon1,69.0

C9H9NO2S (±0.2 kcal/mol)

isomer,ΔH relative to the lowest isomer listed (kcal/mol)
CS/C=C/c1cccc([N+](=O)[O-])c1,0.0
CS/C=C\c1cccc([N+](=O)[O-])c1,0.3